Calculated positions (nm), relaxed molecules. Atoms in the order of the SMILES, hydrogens last

atom,x (nm),y (nm),z (nm)
C1,-0.2144,0.0406,-0.4592
O2,-0.2306,0.1319,-0.3525
C3,-0.1430,0.1214,-0.2490
C4,-0.1601,0.2142,-0.1458
C5,-0.0761,0.2121,-0.0362
C6,0.0267,0.1175,-0.0264
C7,0.1159,0.1149,0.0949
N8,0.0415,0.0846,0.2163
C9,0.0225,0.1803,0.3106
O10,0.0652,0.2939,0.3054
C11,-0.0246,-0.0440,0.2255
C12,0.0707,-0.1590,0.2146
C13,0.0689,-0.2598,0.1224
C14,0.1751,-0.3529,0.1400
C15,0.2558,-0.3199,0.2450
S16,0.2033,-0.1766,0.3229
C17,0.0422,0.0258,-0.1291
C18,-0.0415,0.0269,-0.2410
H19,-0.2275,-0.0624,-0.4256
H20,-0.2914,0.0649,-0.5316
H21,-0.1162,0.0512,-0.5056
H22,-0.2393,0.2872,-0.1546
H23,-0.0892,0.2846,0.0432
H24,0.1940,0.0398,0.0821
H25,0.1628,0.2116,0.1117
H26,-0.0368,0.1435,0.3958
H27,-0.0982,-0.0541,0.1453
H28,-0.0784,-0.0466,0.3204
H29,-0.0060,-0.2663,0.0448
H30,0.1910,-0.4395,0.0776
H31,0.3434,-0.3716,0.2804
H32,0.1208,-0.0484,-0.1228
H33,-0.0263,-0.0457,-0.3194

SMILES: COc1ccc(CN(C=O)Cc2cccs2)cc1


atom,x (nm),y (nm),z (nm)
C1,0.2012,0.3630,0.0451
C2,0.1068,0.3021,0.0008
C3,-0.0052,0.2327,-0.0528
C4,-0.0225,0.1008,-0.0355
S5,-0.1609,0.0150,-0.0975
C6,-0.1076,-0.1573,-0.0650
O7,0.0086,-0.1913,-0.1354
C8,-0.0871,-0.1811,0.0809
C9,0.0288,-0.2192,0.1344
H10,0.2844,0.4159,0.0844
H11,-0.0775,0.2908,-0.1087
H12,0.0492,0.0415,0.0199
H13,-0.1941,-0.2146,-0.0998
H14,-0.0028,-0.1634,-0.2265
H15,-0.1742,-0.1639,0.1426
H16,0.0376,-0.2343,0.2409
H17,0.1156,-0.2364,0.0726

SMILES: C#C/C=C/S[C@@H](O)C=C


atom,x (nm),y (nm),z (nm)
F1,0.1215,0.2734,-0.0592
N2,0.0317,0.1985,0.0184
C3,0.0375,0.0765,-0.0196
C4,-0.0486,-0.0178,0.0487
C5,-0.0564,-0.1482,0.0212
Br6,0.0434,-0.2343,-0.1126
H7,0.1038,0.0455,-0.0993
H8,-0.1110,0.0213,0.1279
H9,-0.1220,-0.2150,0.0745

SMILES: F/N=C/C=C\Br


atom,x (nm),y (nm),z (nm)
O1,-0.1428,-0.0532,0.0970
C2,-0.0520,0.0211,0.0667
C3,0.0468,-0.0031,-0.0400
C4,0.0384,-0.1133,-0.1147
C5,0.1328,-0.1485,-0.2249
O6,0.2407,-0.0590,-0.2402
O7,-0.0299,0.1385,0.1281
C8,-0.1221,0.1661,0.2351
O9,-0.2507,0.1863,0.1898
H10,0.1231,0.0716,-0.0559
H11,-0.0422,-0.1832,-0.0949
H12,0.1679,-0.2511,-0.2103
H13,0.0786,-0.1472,-0.3197
H14,0.2975,-0.0669,-0.1633
H15,-0.0866,0.2588,0.2785
H16,-0.1156,0.0836,0.3059
H17,-0.2840,0.1000,0.1633

SMILES: O=C(/C=C/CO)OCO


atom,x (nm),y (nm),z (nm)
C1,-0.0721,0.0308,0.2766
C2,0.0678,0.0262,0.2158
C3,0.0812,0.1301,0.1081
N4,0.1194,0.1210,-0.0128
C5,0.1597,-0.0068,-0.0691
C6,0.0677,-0.0390,-0.1855
C7,-0.0727,-0.0743,-0.1408
C8,-0.1817,-0.0571,-0.2429
O9,-0.0955,-0.1150,-0.0289
H10,-0.0801,-0.0380,0.3607
H11,-0.0958,0.1308,0.3128
H12,-0.1463,0.0023,0.2023
H13,0.0885,-0.0736,0.1785
H14,0.1419,0.0491,0.2929
H15,0.0517,0.2304,0.1396
H16,0.1592,-0.0897,0.0017
H17,0.2613,0.0052,-0.1068
H18,0.1053,-0.1251,-0.2418
H19,0.0635,0.0451,-0.2548
H20,-0.1978,0.0497,-0.2589
H21,-0.1518,-0.0996,-0.3386
H22,-0.2738,-0.1028,-0.2081

SMILES: CC/C=N\CCC(C)=O


atom,x (nm),y (nm),z (nm)
N1,-0.3393,-0.2361,-0.2005
C2,-0.2683,-0.1202,-0.1921
O3,-0.2548,-0.0455,-0.2872
C4,-0.2090,-0.0944,-0.0581
C5,-0.1390,0.0171,-0.0376
C6,-0.0745,0.0540,0.0921
O7,-0.1048,-0.0463,0.1879
C8,0.0749,0.0713,0.0747
C9,0.1543,-0.0386,0.0418
C10,0.2914,-0.0247,0.0263
C11,0.3491,0.1007,0.0431
Cl12,0.5201,0.1188,0.0235
C13,0.2721,0.2114,0.0754
C14,0.1348,0.1956,0.0913
H15,-0.3548,-0.2943,-0.1206
H16,-0.3853,-0.2574,-0.2870
H17,-0.2239,-0.1657,0.0218
H18,-0.1265,0.0864,-0.1198
H19,-0.1160,0.1503,0.1240
H20,-0.0544,-0.0269,0.2672
H21,0.1080,-0.1355,0.0283
H22,0.3535,-0.1093,0.0008
H23,0.3190,0.3079,0.0881
H24,0.0740,0.2814,0.1169

SMILES: NC(=O)/C=C/[C@@H](O)c1ccc(Cl)cc1


atom,x (nm),y (nm),z (nm)
C1,0.2335,-0.0513,0.2252
P2,0.1937,0.0743,0.0970
C3,0.3218,0.0285,-0.0268
C4,0.0520,-0.0099,0.0203
C5,-0.0632,0.0522,-0.0067
C6,-0.1776,-0.0193,-0.0700
O7,-0.1727,-0.1370,-0.0992
C8,-0.3017,0.0643,-0.0962
N9,-0.4135,-0.0051,-0.1558
H10,0.1573,-0.0499,0.3028
H11,0.2399,-0.1518,0.1830
H12,0.3291,-0.0259,0.2708
H13,0.3197,-0.0780,-0.0501
H14,0.3065,0.0855,-0.1184
H15,0.4199,0.0541,0.0131
H16,0.0596,-0.1154,-0.0056
H17,-0.0764,0.1573,0.0172
H18,-0.2720,0.1483,-0.1597
H19,-0.3321,0.1091,-0.0012
H20,-0.3839,-0.0471,-0.2430
H21,-0.4395,-0.0831,-0.0968

SMILES: CP(C)/C=C/C(=O)CN


atom,x (nm),y (nm),z (nm)
C1,0.1192,0.4207,0.2051
C2,0.1522,0.3051,0.2096
C3,0.1924,0.1656,0.2193
O4,0.1824,0.1081,0.0880
C5,0.2099,-0.0217,0.0758
S6,0.2581,-0.1208,0.1955
C7,0.1843,-0.0652,-0.0664
C8,0.0361,-0.0839,-0.0878
C9,-0.0223,-0.2086,-0.0651
C10,-0.1590,-0.2267,-0.0804
C11,-0.2360,-0.1180,-0.1187
N12,-0.3806,-0.1362,-0.1356
O13,-0.4461,-0.0396,-0.1717
O14,-0.4268,-0.2471,-0.1124
C15,-0.1813,0.0072,-0.1419
C16,-0.0444,0.0235,-0.1258
H17,0.0901,0.5227,0.2008
H18,0.1281,0.1100,0.2873
H19,0.2950,0.1558,0.2545
H20,0.2224,0.0117,-0.1336
H21,0.2373,-0.1583,-0.0842
H22,0.0398,-0.2918,-0.0346
H23,-0.2059,-0.3223,-0.0635
H24,-0.2451,0.0888,-0.1715
H25,0.0003,0.1205,-0.1425

SMILES: C#CCOC(=S)Cc1ccc([N+](=O)[O-])cc1